Heats of reaction (calculated, gas phase, 298.15 K, ±3 kJ/mol)

reaction: type, heat of reaction (kJ/mol)
- CC(=O)NC1CC(=O)N(NC(C)=O)C1 + methane (C) ⇌ ethane (CC) + CC(=O)NC1CC(=O)N(NC=O)C1: exchange of groups with methane, 32
- CC(=O)NC1CC(=O)N(NC(C)=O)C1 + water (O) ⇌ CC(=O)NN1CC(N)CC1=O + acetic acid (CC(=O)O): hydrolysis of the C(=O)-N bond, 20
- CC(=O)NC1CC(=O)N(NC(C)=O)C1 + chlorine (ClCl) ⇌ CC(=O)NN1CC(NC(=O)CCl)CC1=O + hydrogen chloride (Cl): chlorination of a saturated carbon, -119
- CC(=O)NC1CC(=O)N(NC(C)=O)C1 + water (O) ⇌ CC(=O)NC1CC(=O)N(N)C1 + acetic acid (CC(=O)O): hydrolysis of the C(=O)-N bond, 9
- CC(=O)NC1CC(=O)N(NC(C)=O)C1 + chlorine (ClCl) ⇌ CC(=O)NC1CC(=O)N(NC(=O)CCl)C1 + hydrogen chloride (Cl): chlorination of a saturated carbon, -106
- CC(=O)NC1CC(=O)N(S)C1 + water (O) ⇌ acetic acid (CC(=O)O) + NC1CC(=O)N(S)C1: hydrolysis of the C(=O)-N bond, 20
- CC(=O)NC1CC(=O)N(S)C1 + chlorine (ClCl) ⇌ O=C(CCl)NC1CC(=O)N(S)C1 + hydrogen chloride (Cl): chlorination of a saturated carbon, -115
- CC(=O)NC1CC(=O)N(S)C1 + methane (C) ⇌ ethane (CC) + O=CNC1CC(=O)N(S)C1: exchange of groups with methane, 39
- CC(=O)NC1CC(=O)N(S)C1 + chlorine (ClCl) ⇌ CC(=O)NC1CC(=O)N(S)C1Cl + hydrogen chloride (Cl): chlorination of a saturated carbon, -142
- CC(=O)NC1CC(=O)N([N+](=O)[O-])C1 + chlorine (ClCl) ⇌ O=C(CCl)NC1CC(=O)N([N+](=O)[O-])C1 + hydrogen chloride (Cl): chlorination of a saturated carbon, -111
- CC(=O)NC1CC(=O)N([N+](=O)[O-])C1 + methane (C) ⇌ ethane (CC) + O=CNC1CC(=O)N([N+](=O)[O-])C1: exchange of groups with methane, 39
- CC(=O)NC1CC(=O)N([N+](=O)[O-])C1 + water (O) ⇌ acetic acid (CC(=O)O) + NC1CC(=O)N([N+](=O)[O-])C1: hydrolysis of the C(=O)-N bond, 19
- CC(=O)NC1CC(=O)N([N+](=O)[O-])C1 + chlorine (ClCl) ⇌ CC(=O)NC1CC(=O)N([N+](=O)[O-])C1Cl + hydrogen chloride (Cl): chlorination of a saturated carbon, -124
- CC(=O)NC1CC(=O)N(c2ccccc2)C1 + chlorine (ClCl) ⇌ CC(=O)NC1CN(c2ccccc2)C(=O)C1Cl + hydrogen chloride (Cl): chlorination of a saturated carbon, -113
- CC(=O)NC1CC(=O)N(c2ccccc2)C1 + chlorine (ClCl) ⇌ CC(=O)NC1CC(=O)N(c2cccc(Cl)c2)C1 + hydrogen chloride (Cl): chlorination of the aromatic ring, -123
- CC(=O)NC1CC(=O)N(c2ccccc2)C1 + nitric acid (O[N+](=O)[O-]) ⇌ CC(=O)NC1CC(=O)N(c2cccc([N+](=O)[O-])c2)C1 + water (O): nitration of the aromatic ring with nitric acid, -128
- CC(=O)NC1CC(=O)N(c2ccccc2)C1 + nitric acid (O[N+](=O)[O-]) ⇌ CC(=O)NC1CC(=O)N(c2ccccc2[N+](=O)[O-])C1 + water (O): nitration of the aromatic ring with nitric acid, -114
- CC(=O)NC1CC(=O)N(c2ccccc2)C1 + methane (C) ⇌ ethane (CC) + O=CNC1CC(=O)N(c2ccccc2)C1: exchange of groups with methane, 39
- CC(=O)NC1CC(=O)N(c2ccccc2)C1 + chlorine (ClCl) ⇌ CC(=O)NC1CC(=O)N(c2ccccc2Cl)C1 + hydrogen chloride (Cl): chlorination of the aromatic ring, -111
- CC(=O)NC1CC(=O)N(c2ccccc2)C1 + chlorine (ClCl) ⇌ CC(=O)NC1(Cl)CC(=O)N(c2ccccc2)C1 + hydrogen chloride (Cl): chlorination of a saturated carbon, -123
- CC(=O)NC1CC(=O)N(c2ccccc2)C1 + water (O) ⇌ acetic acid (CC(=O)O) + NC1CC(=O)N(c2ccccc2)C1: hydrolysis of the C(=O)-N bond, 24